Relaxed molecules: calculated positions (pm); atoms in the order of the SMILES, hydrogens last

| atom | x (pm) | y (pm) | z (pm) |
| --- | --- | --- | --- |
| C1 | 148.6 | 6.8 | 146.9 |
| C2 | 86.6 | 107.3 | 84.0 |
| C3 | 59.3 | 239.2 | 149.5 |
| N4 | 42.4 | 103.3 | -49.0 |
| C5 | -4.1 | -0.7 | -126.5 |
| O6 | -33.6 | 16.5 | -243.1 |
| N7 | -14.9 | -123.1 | -64.6 |
| C8 | -91.2 | -224.6 | -133.3 |
| C9 | -236.7 | -209.6 | -114.4 |
| N10 | -350.0 | -197.8 | -95.3 |
| H11 | 176.2 | 19.0 | 250.4 |
| H12 | 175.9 | -85.0 | 97.4 |
| H13 | -47.9 | 257.8 | 155.1 |
| H14 | 101.5 | 242.0 | 249.5 |
| H15 | 103.9 | 320.2 | 91.5 |
| H16 | 33.6 | 191.2 | -97.2 |
| H17 | -18.9 | -122.5 | 36.1 |
| H18 | -61.5 | -322.9 | -97.6 |
| H19 | -69.1 | -217.5 | -239.4 |

Bonds of each atom but hydrogen, with their lengths:
C1: C2 133.8, H11 107.8, H12 107.8
C2: C1 133.8, C3 149.8, N4 140.2
C3: C2 149.8, H13 108.9, H14 108.6, H15 109.2
N4: C2 140.2, C5 137.8, H16 100.6
C5: N4 137.8, O6 121.5, N7 137.6
O6: C5 121.5
N7: C5 137.6, C8 144.4, H17 100.8
C8: N7 144.4, C9 147.5, H18 108.7, H19 108.6
C9: C8 147.5, N10 115.5
N10: C9 115.5

Double bonds: C1=C2, C5=O6
Triple bond: C9#N10

SMILES: C=C(C)NC(=O)NCC#N


| atom | x (pm) | y (pm) | z (pm) |
| --- | --- | --- | --- |
| C1 | 64.4 | -173.8 | -226.1 |
| O2 | 161.7 | -203.4 | -127.8 |
| O3 | 89.5 | -268.0 | -19.4 |
| C4 | 106.9 | -183.5 | 93.9 |
| C5 | 37.1 | -51.7 | 80.5 |
| C6 | 107.2 | 64.1 | 48.3 |
| C7 | 41.7 | 185.3 | 30.5 |
| C8 | -96.9 | 193.2 | 44.8 |
| N9 | -164.1 | 313.3 | 21.4 |
| C10 | -168.0 | 77.3 | 77.0 |
| C11 | -101.4 | -43.0 | 94.7 |
| H12 | -9.0 | -102.3 | -188.7 |
| H13 | 120.5 | -130.1 | -308.4 |
| H14 | 14.5 | -264.7 | -259.5 |
| H15 | 213.6 | -169.6 | 111.9 |
| H16 | 64.6 | -242.9 | 175.0 |
| H17 | 214.6 | 59.3 | 36.0 |
| H18 | 97.9 | 274.2 | 5.0 |
| H19 | -253.2 | 320.6 | 67.6 |
| H20 | -108.3 | 395.7 | 36.2 |
| H21 | -275.6 | 82.0 | 88.2 |
| H22 | -158.0 | -132.0 | 119.2 |

Bonds of each atom but hydrogen, with their lengths:
C1: O2 141.4, H12 109.1, H13 108.8, H14 108.9
O2: C1 141.4, O3 145.4
O3: O2 145.4, C4 142.4
C4: O3 142.4, C5 149.7, H15 109.1, H16 109.1
C5: C4 149.7, C6 139.1, C11 139.5
C6: C5 139.1, C7 138.9, H17 108.2
C7: C6 138.9, C8 139.6, H18 108.2
C8: C7 139.6, N9 139.6, C10 139.7
N9: C8 139.6, H19 100.6, H20 100.6
C10: C8 139.7, C11 138.6, H21 108.3
C11: C5 139.5, C10 138.6, H22 108.3

Aromatic bonds: C5:C6, C5:C11, C6:C7, C7:C8, C8:C10, C10:C11

SMILES: COOCc1ccc(N)cc1


| atom | x (pm) | y (pm) | z (pm) |
| --- | --- | --- | --- |
| O1 | -53.5 | -92.5 | -302.5 |
| C2 | -149.5 | -25.8 | -274.6 |
| O3 | -270.6 | -44.9 | -330.5 |
| C4 | -150.1 | 90.4 | -178.8 |
| C5 | -44.0 | 75.5 | -72.6 |
| O6 | -86.4 | -29.2 | 13.2 |
| C7 | -1.3 | -61.8 | 113.1 |
| C8 | 117.7 | -7.8 | 140.2 |
| C9 | 199.3 | -57.0 | 254.5 |
| O10 | 213.5 | 48.9 | 349.0 |
| H11 | -260.4 | -117.8 | -393.0 |
| H12 | -248.6 | 100.7 | -134.1 |
| H13 | -130.9 | 180.4 | -237.6 |
| H14 | 51.9 | 49.7 | -117.8 |
| H15 | -33.2 | 167.9 | -15.4 |
| H16 | -41.9 | -142.1 | 173.0 |
| H17 | 158.5 | 73.5 | 81.9 |
| H18 | 298.0 | -88.6 | 219.5 |
| H19 | 150.4 | -143.5 | 300.3 |
| H20 | 281.1 | 23.8 | 412.1 |

Bonds of each atom but hydrogen, with their lengths:
O1: C2 120.2
C2: O1 120.2, O3 134.7, C4 150.6
O3: C2 134.7, H11 96.6
C4: C2 150.6, C5 150.9, H12 108.7, H13 109.2
C5: C4 150.9, O6 141.9, H14 109.1, H15 109.2
O6: C5 141.9, C7 135.2
C7: O6 135.2, C8 133.5, H16 108.1
C8: C7 133.5, C9 148.8, H17 108.0
C9: C8 148.8, O10 142.6, H18 109.4, H19 109.4
O10: C9 142.6, H20 95.8

Double bonds: O1=C2, C7=C8

SMILES: O=C(O)CCO/C=C/CO


| atom | x (pm) | y (pm) | z (pm) |
| --- | --- | --- | --- |
| C1 | -204.4 | -181.8 | -113.0 |
| C2 | -88.6 | -168.8 | -81.7 |
| C3 | 49.6 | -151.2 | -42.6 |
| C4 | 142.5 | -68.1 | -128.5 |
| C5 | 102.4 | -11.9 | -19.3 |
| S6 | 99.2 | 124.3 | 88.9 |
| C7 | -74.0 | 154.5 | 98.4 |
| O8 | 162.7 | 234.5 | 23.8 |
| O9 | 145.0 | 78.4 | 216.2 |
| H10 | -305.9 | -194.7 | -141.2 |
| H11 | 91.4 | -232.8 | 15.3 |
| H12 | 199.2 | -66.0 | -219.6 |
| H13 | -123.1 | 64.6 | 134.5 |
| H14 | -86.3 | 236.4 | 169.0 |
| H15 | -110.0 | 182.5 | -0.2 |

Bonds of each atom but hydrogen, with their lengths:
C1: C2 120.7, H10 106.1
C2: C1 120.7, C3 144.7
C3: C2 144.7, C4 151.4, C5 150.8, H11 108.4
C4: C3 151.4, C5 129.2, H12 107.3
C5: C3 150.8, C4 129.2, S6 174.0
S6: C5 174.0, C7 176.1, O8 142.9, O9 142.9
C7: S6 176.1, H13 108.6, H14 108.8, H15 108.6
O8: S6 142.9
O9: S6 142.9

Double bonds: C4=C5, S6=O8, S6=O9
Triple bond: C1#C2

SMILES: C#C[C@H]1C=C1S(C)(=O)=O